Conformers (calculated, isolated molecules, atoms numbered as in the SMILES, hydrogens last, ±0.1 kcal/mol)

C=C[C@H]1CCCC[C@H]2[C@H](OC)S[C@]12NN

conformer,shape,ΔE (kcal/mol)
1,C1-C2-C3-C4 -5°; C8-C9-O10-C11 -176°; S12-C13-N14-N15 39°; C13-N14-N15-H34 -35°,0.00
2,C1-C2-C3-C4 -135°; C8-C9-O10-C11 -176°; S12-C13-N14-N15 37°; C13-N14-N15-H34 -34°,1.32
3,C1-C2-C3-C4 -15°; C8-C9-O10-C11 -177°; S12-C13-N14-N15 44°; C13-N14-N15-H34 -77°,2.51
4,C1-C2-C3-C4 -5°; C8-C9-O10-C11 86°; S12-C13-N14-N15 46°; C13-N14-N15-H34 -79°,2.83
5,C1-C2-C3-C4 2°; C8-C9-O10-C11 86°; S12-C13-N14-N15 -54°; C13-N14-N15-H34 -78°,4.27

C=C[C@H]1CCCC[C@@H]2[C@H](OC)S[C@]12NN

conformer,shape,ΔE (kcal/mol)
1,C1-C2-C3-C4 -11°; C8-C9-O10-C11 -175°; S12-C13-N14-N15 42°; C13-N14-N15-H34 -29°,0.00
2,C1-C2-C3-C4 -11°; C8-C9-O10-C11 -176°; S12-C13-N14-N15 49°; C13-N14-N15-H34 -80°,0.74
3,C1-C2-C3-C4 138°; C8-C9-O10-C11 -177°; S12-C13-N14-N15 51°; C13-N14-N15-H34 162°,1.13
4,C1-C2-C3-C4 -11°; C8-C9-O10-C11 98°; S12-C13-N14-N15 48°; C13-N14-N15-H34 165°,4.20

CC/C=C/C=C\C(C)=O

conformer,shape,ΔE (kcal/mol)
1,C1-C2-C3-C4 -1°; C3-C4-C5-C6 -180°; C5-C6-C7-C8 179°,0.00
2,C1-C2-C3-C4 -115°; C3-C4-C5-C6 -179°; C5-C6-C7-C8 -178°,0.10
3,C1-C2-C3-C4 1°; C3-C4-C5-C6 -178°; C5-C6-C7-C8 -2°,1.96
4,C1-C2-C3-C4 119°; C3-C4-C5-C6 -179°; C5-C6-C7-C8 1°,2.02

COC(=O)[C@H](C#N)CCO

conformer,shape,ΔE (kcal/mol)
1,C1-O2-C3-O4 1°; O2-C3-C5-C6 33°; C3-C5-C8-C9 -50°; C5-C8-C9-O10 -51°; C8-C9-O10-H19 84°; hydrogen bond O10-H···O4 2.18 Å,0.00
2,C1-O2-C3-O4 -2°; O2-C3-C5-C6 -61°; C3-C5-C8-C9 -177°; C5-C8-C9-O10 59°; C8-C9-O10-H19 -174°,0.08
3,C1-O2-C3-O4 -4°; O2-C3-C5-C6 -16°; C3-C5-C8-C9 71°; C5-C8-C9-O10 -53°; C8-C9-O10-H19 -57°,0.14
4,C1-O2-C3-O4 -4°; O2-C3-C5-C6 -3°; C3-C5-C8-C9 77°; C5-C8-C9-O10 -57°; C8-C9-O10-H19 162°,0.71
5,C1-O2-C3-O4 1°; O2-C3-C5-C6 -150°; C3-C5-C8-C9 -177°; C5-C8-C9-O10 60°; C8-C9-O10-H19 -172°,0.81

C=C/C=C/C1CCC1

conformer,shape,ΔE (kcal/mol)
1,C1-C2-C3-C4 180°; C3-C4-C5-C6 -128°,0.00
2,C1-C2-C3-C4 180°; C3-C4-C5-C6 131°,1.05
3,C1-C2-C3-C4 180°; C3-C4-C5-C6 -53°,1.91
4,C1-C2-C3-C4 -180°; C3-C4-C5-C6 -50°,3.66
5,C1-C2-C3-C4 -34°; C3-C4-C5-C6 -55°,5.06

CS/C=C/C=N/c1ccc(C#N)cc1

conformer,shape,ΔE (kcal/mol)
1,C1-S2-C3-C4 174°; C3-C4-C5-N6 179°; C5-N6-C7-C8 -45°,0.00
2,C1-S2-C3-C4 -180°; C3-C4-C5-N6 -180°; C5-N6-C7-C8 -92°,1.23
3,C1-S2-C3-C4 178°; C3-C4-C5-N6 -4°; C5-N6-C7-C8 -45°,1.79